## Conformers, computed (gas phase, atoms numbered as in the SMILES, hydrogens last, ±0.1 kcal/mol)

### C1C[C@@H]2CCOC[C@]23CCSCC[C@@H]3C1

conformer,shape,relative energy (kcal/mol)
1,C4 on C3 equatorial; C7 on C8 equatorial; C9 on C8 axial; C13 on C14 equatorial; C2 on C3 equatorial; C9 on C8 axial; C14 on C8 equatorial,0.00
2,differs in other angles,2.94
3,differs in other angles,6.91

### C1C[C@@H]2CCOC[C@]23CCSCC[C@H]3C1

conformer,shape,relative energy (kcal/mol)
1,differs in other angles,0.00
2,differs in other angles,0.88
3,differs in other angles,4.60
4,differs in other angles,6.25

### C[C@@]1(C(=O)N[C@H]2SCCN2CO)CCO1

conformer,shape,relative energy (kcal/mol)
1,C1-C2-C3-O4 59°; C2-C3-N5-C6 180°; C3-N5-C6-S7 148°; C9-N10-C11-O12 -68°; N10-C11-O12-H27 -83°; hydrogen bond O12-H···O4 2.01 Å,0.00
2,C1-C2-C3-O4 62°; C2-C3-N5-C6 -176°; C3-N5-C6-S7 72°; C9-N10-C11-O12 -53°; N10-C11-O12-H27 -57°,4.46
3,C1-C2-C3-O4 59°; C2-C3-N5-C6 -177°; C3-N5-C6-S7 128°; C9-N10-C11-O12 71°; N10-C11-O12-H27 58°,4.54
4,C1-C2-C3-O4 65°; C2-C3-N5-C6 -176°; C3-N5-C6-S7 90°; C9-N10-C11-O12 167°; N10-C11-O12-H27 -51°; hydrogen bond N5-H···O15 2.10 Å,5.95
5,C1-C2-C3-O4 61°; C2-C3-N5-C6 173°; C3-N5-C6-S7 162°; C9-N10-C11-O12 -152°; N10-C11-O12-H27 34°,6.20

### O=CCOC(=S)Cc1ccco1

conformer,shape,relative energy (kcal/mol)
1,O1-C2-C3-O4 -178°; C2-C3-O4-C5 71°; C3-O4-C5-S6 2°; O4-C5-C7-C8 93°; C5-C7-C8-C9 114°,0.00
2,O1-C2-C3-O4 9°; C2-C3-O4-C5 77°; C3-O4-C5-S6 1°; O4-C5-C7-C8 72°; C5-C7-C8-C9 1°,0.14
3,O1-C2-C3-O4 5°; C2-C3-O4-C5 77°; C3-O4-C5-S6 4°; O4-C5-C7-C8 -49°; C5-C7-C8-C9 113°,0.35
4,O1-C2-C3-O4 172°; C2-C3-O4-C5 174°; C3-O4-C5-S6 2°; O4-C5-C7-C8 75°; C5-C7-C8-C9 99°,0.80

### Fc1ccc(C2=CCC[C@@H]2c2ccncc2)cc1

conformer,shape,relative energy (kcal/mol)
1,C4-C5-C6-C7 166°; C9-C10-C11-C12 92°,0.00
2,C4-C5-C6-C7 28°; C9-C10-C11-C12 104°,0.09
3,C4-C5-C6-C7 27°; C9-C10-C11-C12 -78°,0.10

### CC(=O)N[C@@H](N[C@@H]1CCSCS1)c1nc(O)n(C)n1

conformer,shape,relative energy (kcal/mol)
1,C1-C2-N4-C5 175°; C2-N4-C5-N6 97°; N4-C5-N6-C7 -61°; C5-N6-C7-C8 -74°; N4-C5-C13-N14 150°; N6 on C7 equatorial,0.00
2,C1-C2-N4-C5 179°; C2-N4-C5-N6 64°; N4-C5-N6-C7 57°; C5-N6-C7-C8 -149°; N4-C5-C13-N14 159°,0.84
3,C1-C2-N4-C5 -179°; C2-N4-C5-N6 62°; N4-C5-N6-C7 57°; C5-N6-C7-C8 -149°; N4-C5-C13-N14 159°,0.84
4,C1-C2-N4-C5 165°; C2-N4-C5-N6 145°; N4-C5-N6-C7 -88°; C5-N6-C7-C8 89°; N4-C5-C13-N14 -168°; N6 on C7 axial; hydrogen bond N6-H···N14 2.28 Å,2.64